Relaxed molecules, calculated positions (Å). Atoms in no particular order

H1: at (-0.492, -2.165, 2.252)
H2: at (-1.617, -0.839, 1.863)
H3: at (0.332, -2.768, -1.390)
C4: at (1.170, 0.121, -1.521)
C5: at (-0.913, 2.544, 0.351)
C6: at (-0.862, 1.464, -0.589)
C7: at (0.558, -2.360, -0.408)
H8: at (0.831, 3.508, 1.359)
O9: at (-1.694, -1.654, -0.524)
H10: at (-1.784, 3.061, 0.709)
C11: at (0.371, 2.796, 0.700)
H12: at (0.149, -0.605, 1.754)
C13: at (0.450, 1.146, -0.733)
O14: at (1.219, 1.955, 0.049)
C15: at (-0.706, -1.756, 0.171)
H16: at (1.995, 0.574, -2.070)
C17: at (-0.672, -1.306, 1.605)
H18: at (0.925, -3.155, 0.244)
H19: at (-1.687, 0.971, -1.073)
S20: at (1.934, -1.191, -0.511)
H21: at (0.493, -0.340, -2.238)

Bonds of each atom but hydrogen, with their lengths:
C4: C13 1.480, H16 1.090, S20 1.823, H21 1.089
C5: C6 1.433, H10 1.074, C11 1.354
C6: C5 1.433, C13 1.358, H19 1.076
C7: H3 1.087, C15 1.516, H18 1.092, S20 1.808
O9: C15 1.212
C11: C5 1.354, H8 1.074, O14 1.360
C13: C4 1.480, C6 1.358, O14 1.363
O14: C11 1.360, C13 1.363
C15: C7 1.516, O9 1.212, C17 1.503
C17: H1 1.090, H2 1.085, H12 1.090, C15 1.503
S20: C4 1.823, C7 1.808

Double bond: O9=C15
Aromatic bonds: C5:C6, C5:C11, C6:C13, C11:O14, C13:O14

SMILES: CC(=O)CSCc1ccco1

Atoms in the order of the SMILES: C17, C15, O9, C7, S20, C4, C13, C6, C5, C11, O14


H1: at (2.814, 1.549, 0.032)
C2: at (1.706, 1.005, -3.627)
H3: at (-1.298, 1.800, 1.456)
H4: at (-2.490, 0.338, -0.226)
H5: at (-2.329, -3.285, 3.133)
O6: at (0.182, 0.882, -0.353)
C7: at (2.488, 1.384, -0.983)
C8: at (3.405, 1.538, -2.023)
C9: at (-3.227, -1.593, 0.335)
H10: at (-0.960, -1.244, 3.439)
H11: at (3.744, 1.472, -4.141)
H12: at (-0.240, 0.573, -2.810)
H13: at (2.161, -0.400, 0.906)
H14: at (-3.867, -1.701, -0.527)
C15: at (-2.357, -2.490, 2.403)
H16: at (1.393, 0.856, -4.652)
C17: at (-3.168, -2.605, 1.284)
C18: at (-1.593, -1.338, 2.567)
C19: at (-0.768, 0.913, 1.801)
H20: at (1.144, 1.718, 1.265)
C21: at (3.026, 1.351, -3.343)
C22: at (-1.629, -0.308, 1.628)
C23: at (0.785, 0.844, -2.606)
H24: at (4.425, 1.807, -1.786)
N25: at (1.289, -0.331, 1.412)
Cl26: at (-4.124, -4.033, 1.066)
H27: at (0.750, -1.168, 1.227)
C28: at (0.549, 0.832, 1.036)
C29: at (-2.456, -0.452, 0.513)
C30: at (1.170, 1.036, -1.277)
H31: at (-0.526, 1.050, 2.855)

Bonds of each atom but hydrogen, with their lengths:
C2: H16 1.082, C21 1.394, C23 1.384
O6: C28 1.438, C30 1.361
C7: H1 1.079, C8 1.395, C30 1.395
C8: C7 1.395, C21 1.386, H24 1.081
C9: H14 1.079, C17 1.389, C29 1.389
C15: H5 1.080, C17 1.387, C18 1.392
C17: C9 1.389, C15 1.387, Cl26 1.732
C18: H10 1.082, C15 1.392, C22 1.394
C19: H3 1.089, C22 1.504, C28 1.525, H31 1.090
C21: C2 1.394, C8 1.386, H11 1.080
C22: C18 1.394, C19 1.504, C29 1.396
C23: C2 1.384, H12 1.080, C30 1.397
N25: H13 1.011, H27 1.013, C28 1.429
Cl26: C17 1.732
C28: O6 1.438, C19 1.525, H20 1.092, N25 1.429
C29: H4 1.082, C9 1.389, C22 1.396
C30: O6 1.361, C7 1.395, C23 1.397

Aromatic bonds: C2:C21, C2:C23, C7:C8, C7:C30, C8:C21, C9:C17, C9:C29, C15:C17, C15:C18, C18:C22, C22:C29, C23:C30

SMILES: N[C@H](Cc1ccc(Cl)cc1)Oc1ccccc1

Atoms in the order of the SMILES: N25, C28, C19, C22, C29, C9, C17, Cl26, C15, C18, O6, C30, C23, C2, C21, C8, C7


C1: at (0.997, 0.012, -0.929)
H2: at (1.104, 0.996, -0.489)
H3: at (-1.978, -0.817, 0.699)
C4: at (-0.542, 1.793, 1.925)
H5: at (-0.395, 2.738, 2.387)
H6: at (0.710, -0.646, -2.667)
O7: at (-0.910, -1.230, -1.531)
Cl8: at (2.180, -1.037, -0.018)
C9: at (-0.920, -0.574, 0.766)
C10: at (-0.714, 0.716, 1.414)
C11: at (-0.354, -0.638, -0.637)
H12: at (-0.429, -1.359, 1.346)
O13: at (1.250, 0.050, -2.263)

Bonds of each atom but hydrogen, with their lengths:
C1: H2 1.083, Cl8 1.825, C11 1.527, O13 1.358
C4: H5 1.062, C10 1.204
O7: C11 1.208
Cl8: C1 1.825
C9: H3 1.088, C10 1.458, C11 1.514, H12 1.093
C10: C4 1.204, C9 1.458
C11: C1 1.527, O7 1.208, C9 1.514
O13: C1 1.358, H6 0.969

Double bond: O7=C11
Triple bond: C4#C10

SMILES: C#CCC(=O)[C@H](O)Cl

Atoms in the order of the SMILES: C4, C10, C9, C11, O7, C1, O13, Cl8


S1: at (-1.625, 0.102, -1.446)
C2: at (-2.096, -1.579, -1.009)
H3: at (-1.228, -2.208, -0.823)
H4: at (-2.639, -1.984, -1.859)
C5: at (-0.838, 0.605, 0.097)
C6: at (0.545, -0.015, 0.328)
H7: at (2.150, 2.082, 0.414)
H8: at (1.294, 0.385, -1.639)
C9: at (1.602, 0.554, -0.609)
H10: at (2.550, 0.037, -0.443)
C11: at (0.926, 0.177, 1.774)
H12: at (-2.750, -1.582, -0.139)
H13: at (-0.734, 1.688, 0.041)
O14: at (1.904, 0.781, 2.151)
H15: at (-1.518, 0.371, 0.920)
H16: at (0.232, -0.267, 2.512)
H17: at (0.473, -1.099, 0.179)
O18: at (1.752, 1.950, -0.452)

Bonds of each atom but hydrogen, with their lengths:
S1: C2 1.800, C5 1.804
C2: S1 1.800, H3 1.088, H4 1.087, H12 1.088
C5: S1 1.804, C6 1.533, H13 1.089, H15 1.093
C6: C5 1.533, C9 1.523, C11 1.508, H17 1.097
C9: C6 1.523, H8 1.088, H10 1.092, O18 1.413
C11: C6 1.508, O14 1.210, H16 1.106
O14: C11 1.210
O18: H7 0.962, C9 1.413

Double bond: C11=O14

SMILES: CSC[C@H](C=O)CO

Atoms in the order of the SMILES: C2, S1, C5, C6, C11, O14, C9, O18


C1: at (2.111, 0.284, -2.309)
C2: at (0.076, -1.796, 0.910)
H3: at (-4.141, 0.769, 1.234)
C4: at (1.499, -1.833, 1.472)
H5: at (-2.392, -1.638, 1.987)
C6: at (2.186, 1.666, -2.200)
C7: at (-2.650, -0.702, 1.513)
H8: at (1.874, -2.857, 1.632)
C9: at (1.430, 2.353, -1.259)
O10: at (-0.573, -2.816, 1.020)
C11: at (0.587, 1.643, -0.417)
C12: at (-3.857, -0.157, 1.717)
Cl13: at (3.242, 2.548, -3.249)
C14: at (1.259, -0.412, -1.461)
H15: at (2.703, -0.233, -3.048)
C16: at (0.485, 0.253, -0.509)
H17: at (-1.978, 0.875, 0.207)
C18: at (-1.674, -0.069, 0.649)
H19: at (1.183, -1.487, -1.563)
H20: at (1.514, 3.427, -1.183)
C21: at (-0.430, -0.513, 0.359)
H22: at (0.023, 2.170, 0.340)
O23: at (2.107, -0.848, 1.799)
H24: at (-4.584, -0.627, 2.361)

Bonds of each atom but hydrogen, with their lengths:
C1: C6 1.388, C14 1.389, H15 1.079
C2: C4 1.530, O10 1.214, C21 1.485
C4: C2 1.530, H8 1.102, O23 1.203
C6: C1 1.388, C9 1.389, Cl13 1.730
C7: H5 1.080, C12 1.340, C18 1.449
C9: C6 1.389, C11 1.387, H20 1.080
O10: C2 1.214
C11: C9 1.387, C16 1.397, H22 1.081
C12: H3 1.082, C7 1.340, H24 1.079
Cl13: C6 1.730
C14: C1 1.389, C16 1.396, H19 1.082
C16: C11 1.397, C14 1.396, C21 1.476
C18: C7 1.449, H17 1.086, C21 1.352
C21: C2 1.485, C16 1.476, C18 1.352
O23: C4 1.203

Double bonds: C2=O10, C4=O23, C7=C12, C18=C21
Aromatic bonds: C1:C6, C1:C14, C6:C9, C9:C11, C11:C16, C14:C16

SMILES: C=C/C=C(\C(=O)C=O)c1ccc(Cl)cc1

Atoms in the order of the SMILES: C12, C7, C18, C21, C2, O10, C4, O23, C16, C14, C1, C6, Cl13, C9, C11


C1: at (-0.272, -1.118, -1.036)
C2: at (-0.418, 0.620, -2.709)
C3: at (0.970, 0.691, -2.765)
H4: at (1.287, 2.693, 0.474)
O5: at (-2.142, 0.242, 1.160)
H6: at (-0.542, -3.083, -0.169)
H7: at (-0.159, -0.238, 3.619)
O8: at (-0.226, -2.343, 2.223)
H9: at (2.815, -0.082, -1.983)
C10: at (-0.932, -2.072, -0.069)
C11: at (-0.703, -1.644, 1.361)
C12: at (0.447, 2.136, 0.883)
C13: at (-1.192, -0.241, 1.736)
H14: at (-1.021, 1.264, -3.335)
H15: at (1.719, -1.660, -0.444)
H16: at (-2.008, -2.086, -0.244)
S17: at (1.110, 1.195, 2.263)
H18: at (-2.115, -0.321, -1.789)
O19: at (1.923, 0.099, 1.693)
C20: at (-1.035, -0.278, -1.846)
H21: at (0.044, 1.466, 0.124)
H22: at (-1.072, 1.269, 3.245)
C23: at (1.118, -1.039, -1.094)
C24: at (1.736, -0.139, -1.956)
H25: at (1.450, 1.390, -3.436)
H26: at (-0.318, 2.820, 1.247)
C27: at (-0.464, 0.462, 2.842)

Bonds of each atom but hydrogen, with their lengths:
C1: C10 1.510, C20 1.394, C23 1.393
C2: C3 1.391, H14 1.082, C20 1.390
C3: C2 1.391, C24 1.389, H25 1.081
O5: C13 1.211
O8: C11 1.208
C10: C1 1.510, H6 1.088, C11 1.510, H16 1.090
C11: O8 1.208, C10 1.510, C13 1.532
C12: H4 1.088, S17 1.797, H21 1.090, H26 1.089
C13: O5 1.211, C11 1.532, C27 1.499
S17: C12 1.797, O19 1.479, C27 1.830
O19: S17 1.479
C20: C1 1.394, C2 1.390, H18 1.082
C23: C1 1.393, H15 1.081, C24 1.391
C24: C3 1.389, H9 1.081, C23 1.391
C27: H7 1.089, C13 1.499, S17 1.830, H22 1.088

Double bonds: O5=C13, O8=C11, S17=O19
Aromatic bonds: C1:C20, C1:C23, C2:C3, C2:C20, C3:C24, C23:C24

SMILES: C[S@](=O)CC(=O)C(=O)Cc1ccccc1

Atoms in the order of the SMILES: C12, S17, O19, C27, C13, O5, C11, O8, C10, C1, C23, C24, C3, C2, C20


C1: at (0.772, 3.292, 1.575)
H2: at (-0.980, 0.307, -3.153)
H3: at (1.605, -0.608, 0.304)
C4: at (0.786, 1.654, 3.823)
H5: at (-0.199, 0.964, -1.713)
C6: at (0.555, -0.410, 0.500)
P7: at (1.446, 1.664, 2.106)
C8: at (-1.480, -2.200, -2.241)
H9: at (0.837, -1.481, -3.395)
O10: at (-0.113, -2.679, 0.148)
H11: at (-1.435, -1.081, 0.200)
H12: at (-0.283, 1.869, 3.850)
H13: at (-2.462, -2.033, -1.796)
H14: at (0.957, 3.435, 0.512)
H15: at (-0.031, -2.742, 1.102)
H16: at (-1.176, -3.221, -2.022)
H17: at (-0.300, 3.370, 1.764)
H18: at (1.274, -2.463, -1.992)
H19: at (-1.885, 0.443, -1.646)
H20: at (-0.842, 0.770, 1.521)
C21: at (-0.905, 0.216, -2.069)
C22: at (-0.462, -1.197, -1.700)
H23: at (1.283, 4.086, 2.120)
H24: at (1.642, -0.732, -2.021)
C25: at (-0.429, -1.322, -0.168)
H26: at (1.311, 2.406, 4.412)
H27: at (0.966, 0.681, 4.279)
C28: at (0.214, 0.587, 1.324)
C29: at (0.910, -1.486, -2.307)
H30: at (-1.575, -2.088, -3.322)

Bonds of each atom but hydrogen, with their lengths:
C1: P7 1.840, H14 1.088, H17 1.091, H23 1.090
C4: P7 1.840, H12 1.091, H26 1.090, H27 1.090
C6: H3 1.086, C25 1.499, C28 1.338
P7: C1 1.840, C4 1.840, C28 1.814
C8: H13 1.091, H16 1.088, C22 1.528, H30 1.091
O10: H15 0.960, C25 1.429
C21: H2 1.090, H5 1.088, H19 1.091, C22 1.526
C22: C8 1.528, C21 1.526, C25 1.537, C29 1.528
C25: C6 1.499, O10 1.429, H11 1.098, C22 1.537
C28: C6 1.338, P7 1.814, H20 1.090
C29: H9 1.090, H18 1.089, C22 1.528, H24 1.089

Double bond: C6=C28

SMILES: CP(C)/C=C/[C@H](O)C(C)(C)C

Atoms in the order of the SMILES: C4, P7, C1, C28, C6, C25, O10, C22, C8, C29, C21


H1: at (3.487, 0.519, 1.542)
C2: at (-0.603, -0.444, 1.135)
H3: at (4.099, -1.664, 0.932)
H4: at (-0.813, -1.223, -1.997)
H5: at (-0.669, -1.488, 1.445)
H6: at (-2.144, -0.227, -2.583)
C7: at (-3.262, -1.461, 0.173)
H8: at (-2.846, -2.450, -0.022)
H9: at (4.609, 0.619, 0.191)
C10: at (3.612, 0.279, 0.486)
H11: at (-3.618, -1.447, 1.206)
H12: at (-3.173, 1.619, 1.188)
H13: at (-2.128, 2.349, -0.034)
H14: at (3.654, -1.448, -0.614)
H15: at (2.617, 0.706, -1.374)
N16: at (3.445, -1.173, 0.338)
H17: at (-3.691, 1.641, -0.495)
C18: at (2.579, 1.041, -0.332)
H19: at (2.820, 2.102, -0.337)
H20: at (1.457, -0.961, 0.718)
N21: at (0.755, -0.234, 0.654)
H22: at (-4.130, -1.330, -0.474)
H23: at (-0.779, 0.162, 2.030)
Si24: at (-1.993, -0.110, -0.122)
C25: at (-2.822, 1.533, 0.158)
C26: at (-1.328, -0.271, -1.859)
H27: at (-0.631, 0.536, -2.083)
O28: at (0.362, 1.886, 0.003)
C29: at (1.136, 0.942, 0.131)

Bonds of each atom but hydrogen, with their lengths:
C2: H5 1.091, N21 1.456, H23 1.095, Si24 1.904
C7: H8 1.091, H11 1.093, H22 1.091, Si24 1.877
C10: H1 1.090, H9 1.094, N16 1.469, C18 1.522
N16: H3 1.011, C10 1.469, H14 1.013
C18: C10 1.522, H15 1.095, H19 1.088, C29 1.519
N21: C2 1.456, H20 1.013, C29 1.342
Si24: C2 1.904, C7 1.877, C25 1.861, C26 1.867
C25: H12 1.092, H13 1.088, H17 1.092, Si24 1.861
C26: H4 1.091, H6 1.092, Si24 1.867, H27 1.090
O28: C29 1.227
C29: C18 1.519, N21 1.342, O28 1.227

Double bond: O28=C29

SMILES: C[Si](C)(C)CNC(=O)CCN

Atoms in the order of the SMILES: C26, Si24, C25, C7, C2, N21, C29, O28, C18, C10, N16